# Reaction enthalpies from bond strengths (calculated, isolated molecules, 298.15 K, bond dissociation enthalpies in kJ/mol, ±1.9 kJ/mol)

CC(=O)CC(O)O + S -> OC(O)S + CC(C)=O; broken C-C in CC(=O)CC(O)O 366, S-H in S 380; formed C-S in OC(O)S 310, C-H in CC(C)=O 403; ΔH 746 - 713 = 33 kJ/mol